Reaction thermochemistry (computed, gas phase, 298.15 K, machine-learned potential, ±0.7 kcal/mol)

reaction	heat of reaction (kcal/mol)	Gibbs energy of reaction (kcal/mol)
COC(=O)C(=N)C[Si](C)(C)C + chlorine, ClCl -> COC(=O)C(=N)C(Cl)[Si](C)(C)C + hydrogen chloride, Cl	-25.6	-24.8
COC(=O)C(=N)C[Si](C)(C)C + methane, C -> CC(=N)C[Si](C)(C)C + methyl formate, COC=O	6.6	4.2
COC(=O)C(=N)C[Si](C)(C)C + methane, C -> COC(=O)C(C)=N + C[Si](C)(C)C	2.8	1.3
COC(=O)C(=N)C[Si](C)(C)C + hydrogen, [H][H] -> COC(=O)C(N)C[Si](C)(C)C	-20.8	-12.6
C#CC(=CCl)C1CC1 + hydrogen, [H][H] -> C#CC(=CCl)C(C)C	-36.6	-28.7
C#CC(=CCl)C1CC1 + hydrogen chloride, Cl -> C#CC(Cl)(CCl)C1CC1	-8.7	2.4
C#CC(=CCl)C1CC1 + hydrogen, [H][H] -> C#CC(=CCl)CCC	-35.4	-27.5
C#CC(=CCl)C1CC1 + 1,3-butadiene, C=CC=C -> C#CC1(C2CC2)CC=CCC1Cl	-38.1	-22.5
CCc1cccc(OCC2CC2)c1 + nitric acid, O[N+](=O)[O-] -> CCc1cc(OCC2CC2)cc([N+](=O)[O-])c1 + water, O	-31.7	-30.1
CCc1cccc(OCC2CC2)c1 + hydrogen, [H][H] -> CCc1cccc(OCC(C)C)c1	-38.4	-30.4
CCc1cccc(OCC2CC2)c1 + chlorine, ClCl -> CCc1cc(Cl)cc(OCC2CC2)c1 + hydrogen chloride, Cl	-29.9	-29.4
CCc1cccc(OCC2CC2)c1 + chlorine, ClCl -> CCc1cccc(OCC2CC2)c1Cl + hydrogen chloride, Cl	-28.4	-27.4
OB(O)c1ccc(Cl)cc1 + nitric acid, O[N+](=O)[O-] -> O=[N+]([O-])c1cc(Cl)ccc1B(O)O + water, O	-28.0	-26.3
OB(O)c1ccc(Cl)cc1 + chlorine, ClCl -> OB(O)c1ccc(Cl)cc1Cl + hydrogen chloride, Cl	-30.1	-29.2
OB(O)c1ccc(Cl)cc1 + chlorine, ClCl -> OB(O)c1ccc(Cl)c(Cl)c1 + hydrogen chloride, Cl	-27.2	-26.6
OB(O)c1ccc(Cl)cc1 + nitric acid, O[N+](=O)[O-] -> O=[N+]([O-])c1cc(B(O)O)ccc1Cl + water, O	-23.4	-22.0
CC(=O)Oc1cccc(C#N)c1Br + hydrogen chloride, Cl -> CC(=O)Oc1cccc(C#N)c1Cl + hydrogen bromide, Br	1.3	1.1
CC(=O)Oc1cccc(C#N)c1Br + chlorine, ClCl -> CC(=O)Oc1ccc(Cl)c(C#N)c1Br + hydrogen chloride, Cl	-26.3	-25.8
CC(=O)Oc1cccc(C#N)c1Br + nitric acid, O[N+](=O)[O-] -> CC(=O)Oc1ccc([N+](=O)[O-])c(C#N)c1Br + water, O	-21.8	-20.3
CC(=O)Oc1cccc(C#N)c1Br + methane, C -> ethane, CC + N#Cc1cccc(OC=O)c1Br	11.1	10.8
CCNc1cccc(S)c1 + chlorine, ClCl -> CC(Cl)Nc1cccc(S)c1 + hydrogen chloride, Cl	-34.4	-33.5
CCNc1cccc(S)c1 + nitric acid, O[N+](=O)[O-] -> CCNc1cccc(S)c1[N+](=O)[O-] + water, O	-28.1	-25.8
CCNc1cccc(S)c1 + chlorine, ClCl -> CCNc1ccc(Cl)c(S)c1 + hydrogen chloride, Cl	-29.3	-28.4
CCNc1cccc(S)c1 + chlorine, ClCl -> CCNc1cccc(S)c1Cl + hydrogen chloride, Cl	-30.3	-29.5
CCc1cccc(C(=O)OCN(C)C)c1 + nitric acid, O[N+](=O)[O-] -> CCc1cc(C(=O)OCN(C)C)cc([N+](=O)[O-])c1 + water, O	-30.4	-28.9
CCc1cccc(C(=O)OCN(C)C)c1 + water, O -> CCc1cccc(C(=O)O)c1 + CN(C)CO	4.6	2.6
CCc1cccc(C(=O)OCN(C)C)c1 + chlorine, ClCl -> CC(Cl)c1cccc(C(=O)OCN(C)C)c1 + hydrogen chloride, Cl	-29.9	-29.1
CCc1cccc(C(=O)OCN(C)C)c1 + chlorine, ClCl -> CCc1ccc(Cl)c(C(=O)OCN(C)C)c1 + hydrogen chloride, Cl	-24.5	-24.2